Calculated conformers (isolated molecules, atoms numbered as in the SMILES, hydrogens last, ±0.1 kcal/mol)

**CC(C)NN[C@@H]1CCC[C@@H](NN)c2nccnc21**

conformer,shape,relative energy (kcal/mol)
1,C1-C2-N4-N5 -171°; C2-N4-N5-C6 -172°; N4-N5-C6-C7 -173°; C9-C10-N11-N12 -171°; C10-N11-N12-H37 -86°,0.00
2,C1-C2-N4-N5 176°; C2-N4-N5-C6 -86°; N4-N5-C6-C7 -64°; C9-C10-N11-N12 -173°; C10-N11-N12-H37 156°,2.58
3,C1-C2-N4-N5 -56°; C2-N4-N5-C6 105°; N4-N5-C6-C7 -171°; C9-C10-N11-N12 -172°; C10-N11-N12-H37 155°; hydrogen bond N4-H···N17 2.30 Å,2.60
4,C1-C2-N4-N5 167°; C2-N4-N5-C6 165°; N4-N5-C6-C7 -172°; C9-C10-N11-N12 -174°; C10-N11-N12-H37 155°,2.89
5,C1-C2-N4-N5 -64°; C2-N4-N5-C6 -90°; N4-N5-C6-C7 -68°; C9-C10-N11-N12 -68°; C10-N11-N12-H37 84°,3.69

**CC(C)NNc1c(C#N)cc([C@@H](O)C(F)F)cc1CN**

conformer,shape,relative energy (kcal/mol)
1,C1-C2-N4-N5 172°; C2-N4-N5-C6 104°; N4-N5-C6-C7 15°; C10-C11-C12-O13 139°; C11-C12-O13-H32 -57°; hydrogen bond N5-H···N20 2.06 Å,0.00
2,C1-C2-N4-N5 172°; C2-N4-N5-C6 136°; N4-N5-C6-C7 -17°; C10-C11-C12-O13 -34°; C11-C12-O13-H32 -48°; hydrogen bond N5-H···N20 2.05 Å,0.65
3,C1-C2-N4-N5 63°; C2-N4-N5-C6 87°; N4-N5-C6-C7 -125°; C10-C11-C12-O13 -20°; C11-C12-O13-H32 178°,0.89
4,C1-C2-N4-N5 56°; C2-N4-N5-C6 154°; N4-N5-C6-C7 121°; C10-C11-C12-O13 -23°; C11-C12-O13-H32 179°,1.39
5,C1-C2-N4-N5 -66°; C2-N4-N5-C6 104°; N4-N5-C6-C7 15°; C10-C11-C12-O13 147°; C11-C12-O13-H32 -167°; hydrogen bond N5-H···N20 2.06 Å,2.57

**CC(C)NNc1nc(F)nc(Br)n1**

conformer,shape,relative energy (kcal/mol)
1,C1-C2-N4-N5 -167°; C2-N4-N5-C6 83°; N4-N5-C6-N7 174°,0.00
2,C1-C2-N4-N5 71°; C2-N4-N5-C6 82°; N4-N5-C6-N7 -4°,0.04
3,C1-C2-N4-N5 -58°; C2-N4-N5-C6 105°; N4-N5-C6-N7 -10°,1.61

**CC(C)NS(=O)(=O)COc1c(Cl)nnnc1CCl**

conformer,shape,relative energy (kcal/mol)
1,C1-C2-N4-S5 -109°; C2-N4-S5-O6 -44°; N4-S5-C8-O9 53°; S5-C8-O9-C10 111°; C8-O9-C10-C11 65°,0.00
2,C1-C2-N4-S5 -138°; C2-N4-S5-O6 -43°; N4-S5-C8-O9 52°; S5-C8-O9-C10 112°; C8-O9-C10-C11 65°,0.08
3,C1-C2-N4-S5 -143°; C2-N4-S5-O6 -149°; N4-S5-C8-O9 -61°; S5-C8-O9-C10 -124°; C8-O9-C10-C11 -60°,0.56
4,C1-C2-N4-S5 -167°; C2-N4-S5-O6 144°; N4-S5-C8-O9 -72°; S5-C8-O9-C10 70°; C8-O9-C10-C11 62°,1.03
5,C1-C2-N4-S5 -71°; C2-N4-S5-O6 -10°; N4-S5-C8-O9 -174°; S5-C8-O9-C10 79°; C8-O9-C10-C11 64°,2.00

**CC(C)NS(=O)(=O)CSc1cc(Br)cc(Br)c1CCO**

conformer,shape,relative energy (kcal/mol)
1,C1-C2-N4-S5 -136°; C2-N4-S5-O6 -41°; N4-S5-C8-S9 56°; S5-C8-S9-C10 75°; C8-S9-C10-C11 50°; hydrogen bond N4-H···O20 1.95 Å; hydrogen bond O20-H···O7 1.99 Å,0.00
2,C1-C2-N4-S5 -72°; C2-N4-S5-O6 111°; N4-S5-C8-S9 -57°; S5-C8-S9-C10 -76°; C8-S9-C10-C11 -50°; hydrogen bond N4-H···O20 1.97 Å; hydrogen bond O20-H···O6 1.96 Å,0.51
3,C1-C2-N4-S5 57°; C2-N4-S5-O6 15°; N4-S5-C8-S9 168°; S5-C8-S9-C10 50°; C8-S9-C10-C11 -102°; hydrogen bond O20-H···O7 2.02 Å,5.24
4,C1-C2-N4-S5 -80°; C2-N4-S5-O6 177°; N4-S5-C8-S9 -70°; S5-C8-S9-C10 83°; C8-S9-C10-C11 58°,6.46
5,C1-C2-N4-S5 -166°; C2-N4-S5-O6 10°; N4-S5-C8-S9 175°; S5-C8-S9-C10 -76°; C8-S9-C10-C11 -51°,6.89

**CC(C)Nc1c(CC(N)=O)c(Cl)cn1C**

conformer,shape,relative energy (kcal/mol)
1,C1-C2-N4-C5 173°; C2-N4-C5-C6 102°; C5-C6-C7-C8 68°; C6-C7-C8-N9 95°; C7-C8-N9-H26 -168°; hydrogen bond N4-H···O10 2.18 Å,0.00
2,C1-C2-N4-C5 67°; C2-N4-C5-C6 80°; C5-C6-C7-C8 71°; C6-C7-C8-N9 93°; C7-C8-N9-H26 -168°; hydrogen bond N4-H···O10 2.28 Å,0.09
3,C1-C2-N4-C5 69°; C2-N4-C5-C6 77°; C5-C6-C7-C8 71°; C6-C7-C8-N9 95°; C7-C8-N9-H26 -169°; hydrogen bond N4-H···O10 2.28 Å,0.77
4,C1-C2-N4-C5 42°; C2-N4-C5-C6 -117°; C5-C6-C7-C8 61°; C6-C7-C8-N9 85°; C7-C8-N9-H26 -9°,1.64